Bond dissociation enthalpies of CP(C)CC=Cc1ccco1 (calculated, isolated molecules, 298.15 K, ±0.02 eV)

bond  radicals formed                            bond dissociation enthalpy (eV)
C-P   methyl radical, [CH3] + C[P]CC=Cc1ccco1    3.226
C-P   C[P]C + [CH2]C=Cc1ccco1                    2.321
C-C   [CH2]P(C)C + [CH]=Cc1ccco1                 4.286
C-C   [CH]=CCP(C)C + [c]1ccco1                   5.517
C-H   [CH2]P(C)CC=Cc1ccco1 + hydrogen atom, [H]  4.229
C-H   CP(C)[CH]C=Cc1ccco1 + hydrogen atom, [H]   3.432
C-H   CP(C)C[C]=Cc1ccco1 + hydrogen atom, [H]    4.698
C-H   CP(C)CC=[C]c1ccco1 + hydrogen atom, [H]    4.793
C-H   CP(C)CC=Cc1[c]cco1 + hydrogen atom, [H]    5.202
C-H   CP(C)CC=Cc1c[c]co1 + hydrogen atom, [H]    5.198
C-H   CP(C)CC=Cc1cc[c]o1 + hydrogen atom, [H]    5.194